Conformers, calculated (isolated molecules, atoms numbered as in the SMILES, hydrogens last, ±0.1 kcal/mol)

**FC(F)COCOCc1ccccc1**

conformer  shape                                                                                     ΔE (kcal/mol)
1          F1-C2-C4-O5 -68°; C2-C4-O5-C6 173°; C4-O5-C6-O7 -63°; O5-C6-O7-C8 -63°; C6-O7-C8-C9 -64°  0.00
2          F1-C2-C4-O5 175°; C2-C4-O5-C6 84°; C4-O5-C6-O7 -71°; O5-C6-O7-C8 -66°; C6-O7-C8-C9 -66°   0.02
3          F1-C2-C4-O5 173°; C2-C4-O5-C6 180°; C4-O5-C6-O7 -65°; O5-C6-O7-C8 -67°; C6-O7-C8-C9 -67°  0.09
4          F1-C2-C4-O5 68°; C2-C4-O5-C6 -103°; C4-O5-C6-O7 -67°; O5-C6-O7-C8 -59°; C6-O7-C8-C9 91°   0.40
5          F1-C2-C4-O5 174°; C2-C4-O5-C6 98°; C4-O5-C6-O7 67°; O5-C6-O7-C8 68°; C6-O7-C8-C9 70°      0.43

**FCCOCOCC(F)(F)F**

conformer  shape                                                                                     ΔE (kcal/mol)
1          F1-C2-C3-O4 70°; C2-C3-O4-C5 -172°; C3-O4-C5-O6 -67°; O4-C5-O6-C7 -65°; C5-O6-C7-C8 170°  0.00
2          F1-C2-C3-O4 -59°; C2-C3-O4-C5 -82°; C3-O4-C5-O6 73°; O4-C5-O6-C7 62°; C5-O6-C7-C8 180°    0.22
3          F1-C2-C3-O4 168°; C2-C3-O4-C5 82°; C3-O4-C5-O6 -76°; O4-C5-O6-C7 -69°; C5-O6-C7-C8 171°   1.21
4          F1-C2-C3-O4 65°; C2-C3-O4-C5 83°; C3-O4-C5-O6 68°; O4-C5-O6-C7 66°; C5-O6-C7-C8 -170°     1.23
5          F1-C2-C3-O4 -180°; C2-C3-O4-C5 93°; C3-O4-C5-O6 70°; O4-C5-O6-C7 64°; C5-O6-C7-C8 179°    1.79

**FCCOCOCCCl**

conformer  shape                                                                                       ΔE (kcal/mol)
1          F1-C2-C3-O4 -69°; C2-C3-O4-C5 176°; C3-O4-C5-O6 -67°; O4-C5-O6-C7 -68°; C5-O6-C7-C8 91°     0.00
2          F1-C2-C3-O4 58°; C2-C3-O4-C5 71°; C3-O4-C5-O6 -77°; O4-C5-O6-C7 -65°; C5-O6-C7-C8 179°      0.90
3          F1-C2-C3-O4 57°; C2-C3-O4-C5 52°; C3-O4-C5-O6 56°; O4-C5-O6-C7 66°; C5-O6-C7-C8 -170°       1.28
4          F1-C2-C3-O4 -179°; C2-C3-O4-C5 -177°; C3-O4-C5-O6 -65°; O4-C5-O6-C7 -70°; C5-O6-C7-C8 -91°  1.71
5          F1-C2-C3-O4 68°; C2-C3-O4-C5 -98°; C3-O4-C5-O6 -70°; O4-C5-O6-C7 -57°; C5-O6-C7-C8 -54°     1.91

**FCCOCOCCc1ccccc1**

conformer  shape                                                                                     ΔE (kcal/mol)
1          F1-C2-C3-O4 -171°; C2-C3-O4-C5 -83°; C3-O4-C5-O6 77°; O4-C5-O6-C7 71°; C5-O6-C7-C8 -176°  0.00
2          F1-C2-C3-O4 -180°; C2-C3-O4-C5 96°; C3-O4-C5-O6 67°; O4-C5-O6-C7 65°; C5-O6-C7-C8 -155°   0.97
3          F1-C2-C3-O4 63°; C2-C3-O4-C5 84°; C3-O4-C5-O6 -72°; O4-C5-O6-C7 -66°; C5-O6-C7-C8 -172°   1.15
4          F1-C2-C3-O4 68°; C2-C3-O4-C5 -98°; C3-O4-C5-O6 -71°; O4-C5-O6-C7 -68°; C5-O6-C7-C8 94°    1.41
5          F1-C2-C3-O4 -66°; C2-C3-O4-C5 -84°; C3-O4-C5-O6 78°; O4-C5-O6-C7 79°; C5-O6-C7-C8 -85°    1.99

**FCCOCOC[SiH3]**

conformer  shape                                                                                      ΔE (kcal/mol)
1          F1-C2-C3-O4 70°; C2-C3-O4-C5 -174°; C3-O4-C5-O6 -65°; O4-C5-O6-C7 -67°; C5-O6-C7-Si8 176°  0.00
2          F1-C2-C3-O4 69°; C2-C3-O4-C5 -95°; C3-O4-C5-O6 -70°; O4-C5-O6-C7 -65°; C5-O6-C7-Si8 179°   0.29
3          F1-C2-C3-O4 60°; C2-C3-O4-C5 83°; C3-O4-C5-O6 -72°; O4-C5-O6-C7 -64°; C5-O6-C7-Si8 176°    0.34
4          F1-C2-C3-O4 178°; C2-C3-O4-C5 179°; C3-O4-C5-O6 -68°; O4-C5-O6-C7 -68°; C5-O6-C7-Si8 178°  0.63
5          F1-C2-C3-O4 60°; C2-C3-O4-C5 64°; C3-O4-C5-O6 58°; O4-C5-O6-C7 66°; C5-O6-C7-Si8 -176°     1.47

**FCCOCOCc1ccc(Cl)cc1**

conformer  shape                                                                                     ΔE (kcal/mol)
1          F1-C2-C3-O4 -70°; C2-C3-O4-C5 167°; C3-O4-C5-O6 -64°; O4-C5-O6-C7 -57°; C5-O6-C7-C8 -60°  0.00
2          F1-C2-C3-O4 -70°; C2-C3-O4-C5 175°; C3-O4-C5-O6 66°; O4-C5-O6-C7 64°; C5-O6-C7-C8 -92°    0.24
3          F1-C2-C3-O4 71°; C2-C3-O4-C5 -156°; C3-O4-C5-O6 64°; O4-C5-O6-C7 66°; C5-O6-C7-C8 -168°   0.41
4          F1-C2-C3-O4 70°; C2-C3-O4-C5 -173°; C3-O4-C5-O6 -67°; O4-C5-O6-C7 -67°; C5-O6-C7-C8 -67°  0.62
5          F1-C2-C3-O4 60°; C2-C3-O4-C5 79°; C3-O4-C5-O6 -74°; O4-C5-O6-C7 -65°; C5-O6-C7-C8 172°    0.81